# Bond dissociation enthalpies, computed (gas phase, 298.15 K, ±0.03 eV)

## O=C(C=CC(O)CCO)OC(F)(F)F

bond  radicals formed                                       bond dissociation enthalpy (eV)
C-C   O=[C]OC(F)(F)F + [CH]=CC(O)CCO                        4.613
C-C   [CH]=CC(=O)OC(F)(F)F + O[CH]CCO                       4.238
C-O   O=C(C=C[CH]CCO)OC(F)(F)F + hydroxyl radical, [OH]     3.454
C-C   O=C(C=C[CH]O)OC(F)(F)F + [CH2]CO                      2.975
C-C   [CH2]C(O)C=CC(=O)OC(F)(F)F + [CH2]O                   3.817
C-O   [CH2]CC(O)C=CC(=O)OC(F)(F)F + hydroxyl radical, [OH]  4.098
C-O   O=[C]C=CC(O)CCO + [O]C(F)(F)F                         4.405
C-O   [O]C(=O)C=CC(O)CCO + F[C](F)F                         4.208
C-F   O=C(C=CC(O)CCO)O[C](F)F + fluorine atom, [F]          5.492
C-H   O=C([C]=CC(O)CCO)OC(F)(F)F + hydrogen atom, [H]       4.881
C-H   O=C(C=[C]C(O)CCO)OC(F)(F)F + hydrogen atom, [H]       4.718
C-H   O=C(C=C[C](O)CCO)OC(F)(F)F + hydrogen atom, [H]       3.010
O-H   [O]C(C=CC(=O)OC(F)(F)F)CCO + hydrogen atom, [H]       4.658
C-H   O=C(C=CC(O)[CH]CO)OC(F)(F)F + hydrogen atom, [H]      4.333
C-H   O=C(C=CC(O)C[CH]O)OC(F)(F)F + hydrogen atom, [H]      4.083
O-H   [O]CCC(O)C=CC(=O)OC(F)(F)F + hydrogen atom, [H]       4.546

## Nc1sccc1C#CC1(C(=O)Nc2nnsc2Cl)CCCCS1

bond  radicals formed                                               bond dissociation enthalpy (eV)
C-N   amino radical, [NH2] + O=C(Nc1nnsc1Cl)C1(C#Cc2[c]scc2)CCCCS1  4.806
C-C   Nc1[c]ccs1 + [C]#CC1(C(=O)Nc2nnsc2Cl)CCCCS1                   6.423
C-C   [C]#Cc1ccsc1N + O=C(Nc1nnsc1Cl)[C]1CCCCS1                     4.212
C-C   Nc1sccc1C#C[C]1CCCCS1 + O=[C]Nc1nnsc1Cl                       3.119
C-N   Nc1sccc1C#CC1([C]=O)CCCCS1 + [NH]c1nnsc1Cl                    3.712
C-N   [NH]C(=O)C1(C#Cc2ccsc2N)CCCCS1 + Clc1[c]nns1                  5.026
C-Cl  Nc1sccc1C#CC1(C(=O)Nc2[c]snn2)CCCCS1 + chlorine atom, [Cl]    4.136
N-H   [NH]c1sccc1C#CC1(C(=O)Nc2nnsc2Cl)CCCCS1 + hydrogen atom, [H]  3.479
C-H   Nc1s[c]cc1C#CC1(C(=O)Nc2nnsc2Cl)CCCCS1 + hydrogen atom, [H]   5.090
C-H   Nc1sc[c]c1C#CC1(C(=O)Nc2nnsc2Cl)CCCCS1 + hydrogen atom, [H]   5.019
N-H   Nc1sccc1C#CC1(C(=O)[N]c2nnsc2Cl)CCCCS1 + hydrogen atom, [H]   4.229
C-H   Nc1sccc1C#CC1(C(=O)Nc2nnsc2Cl)[CH]CCCS1 + hydrogen atom, [H]  4.307
C-H   Nc1sccc1C#CC1(C(=O)Nc2nnsc2Cl)C[CH]CCS1 + hydrogen atom, [H]  4.315
C-H   Nc1sccc1C#CC1(C(=O)Nc2nnsc2Cl)CC[CH]CS1 + hydrogen atom, [H]  4.287
C-H   Nc1sccc1C#CC1(C(=O)Nc2nnsc2Cl)CCC[CH]S1 + hydrogen atom, [H]  4.102

## CC(=O)Oc1cccc(C(=O)CO)c1

bond  radicals formed                                       bond dissociation enthalpy (eV)
C-C   methyl radical, [CH3] + O=[C]Oc1cccc(C(=O)CO)c1       4.072
C-O   acetyl radical, C[C]=O + [O]c1cccc(C(=O)CO)c1         3.358
C-O   CC([O])=O + O=C(CO)c1c[c]ccc1                         4.336
C-C   CC(=O)Oc1c[c]ccc1 + O=[C]CO                           4.376
C-C   CC(=O)Oc1cccc([C]=O)c1 + [CH2]O                       3.607
C-O   [CH2]C(=O)c1cccc(OC(C)=O)c1 + hydroxyl radical, [OH]  3.912
C-H   [CH2]C(=O)Oc1cccc(C(=O)CO)c1 + hydrogen atom, [H]     4.271
C-H   CC(=O)Oc1[c]ccc(C(=O)CO)c1 + hydrogen atom, [H]       4.934
C-H   CC(=O)Oc1c[c]cc(C(=O)CO)c1 + hydrogen atom, [H]       4.910
C-H   CC(=O)Oc1cc[c]c(C(=O)CO)c1 + hydrogen atom, [H]       4.893
C-H   CC(=O)Oc1cccc(C(=O)[CH]O)c1 + hydrogen atom, [H]      3.487
O-H   CC(=O)Oc1cccc(C(=O)C[O])c1 + hydrogen atom, [H]       4.732
C-H   CC(=O)Oc1[c]c(C(=O)CO)ccc1 + hydrogen atom, [H]       4.874